# Computed interaction energies (isolated molecules, molecules kept rigid in the shapes that they have in contact, zero with the same shapes far apart, ±0.1 kcal/mol)

## [Cl-] and C=C, Cl···H

distance (Å),energy (kcal/mol)
2.10,-3.3
2.30,-5.0
2.50,-5.4
2.70,-5.2
2.90,-4.7
3.20,-3.8
3.50,-3.1
4.00,-2.1
4.50,-1.5
5.50,-0.7
6.50,-0.4
8.50,-0.2

## C=CCC=O and CCl, C···Cl

distance (Å),energy (kcal/mol)
2.96,-2.7
3.16,-4.5
3.36,-4.9
3.56,-4.7
3.76,-4.2
4.06,-3.3
4.36,-2.6
4.86,-1.7
5.36,-1.1
6.36,-0.5
7.36,-0.3
9.36,-0.1